Computed forces (±9 kJ/mol/nm), one bond to hydrogen stretched or pressed. Atoms in the order of the SMILES, hydrogens last

molecule                              bond     relaxed length (nm)  length (nm)  force on H, away from its neighbour (kJ/mol/nm)  energy above the relaxed shape (kJ/mol)
OB(O)[C@@H]1C=CCC[C@H]1c1ccc(Cl)cc1   C11–H27  0.1082               0.0995       3754                                             15.0
C#Cc1nccc(-c2ccc([N+](=O)[O-])cc2)n1  C9–H21   0.1080               0.1296       -4064                                            53.5
C(=N\Cc1ccccc1)/c1cccs1               C11–H23  0.1080               0.1188       -2724                                            16.3
COC(Cc1ccc(C)cc1)(OC)C(C)=O           C11–H28  0.1082               0.1191       -2699                                            16.3
CC(=O)c1cccc(Cc2ccc(C#N)cc2)c1        C1–H20   0.1085               0.1410       -4519                                            99.0
C/N=C(/COc1ccccc1)SC                  C10–H22  0.1081               0.1296       -4021                                            52.9